Conformers, calculated (gas phase, atoms numbered as in the SMILES, hydrogens last, ±0.1 kcal/mol)

C=C[C@H]([SiH3])S/C=C\C(C)=O:

| conformer | shape | ΔE (kcal/mol) |
| --- | --- | --- |
| 1 | C1-C2-C3-Si4 -115°; C2-C3-S5-C6 -60°; C3-S5-C6-C7 -176°; C6-C7-C8-C9 -1° | 0.00 |
| 2 | C1-C2-C3-Si4 108°; C2-C3-S5-C6 -68°; C3-S5-C6-C7 -179°; C6-C7-C8-C9 0° | 0.67 |
| 3 | C1-C2-C3-Si4 8°; C2-C3-S5-C6 60°; C3-S5-C6-C7 177°; C6-C7-C8-C9 -1° | 1.12 |
| 4 | C1-C2-C3-Si4 107°; C2-C3-S5-C6 -166°; C3-S5-C6-C7 -177°; C6-C7-C8-C9 0° | 2.09 |

CC(=O)[C@H](Cl)CCP(C)C:

| conformer | shape | ΔE (kcal/mol) |
| --- | --- | --- |
| 1 | C1-C2-C4-Cl5 -13°; C2-C4-C6-C7 76°; C4-C6-C7-P8 -56°; C6-C7-P8-C9 -175° | 0.00 |
| 2 | C1-C2-C4-Cl5 -78°; C2-C4-C6-C7 -65°; C4-C6-C7-P8 -56°; C6-C7-P8-C9 -173° | 0.26 |
| 3 | C1-C2-C4-Cl5 -63°; C2-C4-C6-C7 -174°; C4-C6-C7-P8 64°; C6-C7-P8-C9 78° | 0.48 |
| 4 | C1-C2-C4-Cl5 47°; C2-C4-C6-C7 -61°; C4-C6-C7-P8 -177°; C6-C7-P8-C9 -176° | 0.74 |
| 5 | C1-C2-C4-Cl5 -71°; C2-C4-C6-C7 -178°; C4-C6-C7-P8 172°; C6-C7-P8-C9 71° | 0.99 |

CC(=O)N[C@H]1CCC(=O)[C@H](C=O)C1:

| conformer | shape | ΔE (kcal/mol) |
| --- | --- | --- |
| 1 | C1-C2-N4-C5 178°; C2-N4-C5-C6 163°; C8-C10-C11-O12 0° | 0.00 |
| 2 | C1-C2-N4-C5 176°; C2-N4-C5-C6 78°; C8-C10-C11-O12 -128° | 0.07 |
| 3 | C1-C2-N4-C5 -179°; C2-N4-C5-C6 -62°; C8-C10-C11-O12 -121° | 0.56 |
| 4 | C1-C2-N4-C5 171°; C2-N4-C5-C6 74°; C8-C10-C11-O12 -130° | 0.66 |
| 5 | C1-C2-N4-C5 -172°; C2-N4-C5-C6 160°; C8-C10-C11-O12 -124° | 1.09 |

CC(=O)N[C@H]1CCC(=O)[C@@H](C=O)C1:

| conformer | shape | ΔE (kcal/mol) |
| --- | --- | --- |
| 1 | C1-C2-N4-C5 174°; C2-N4-C5-C6 76°; C8-C10-C11-O12 120°; hydrogen bond N4-H···O12 2.02 Å | 0.00 |
| 2 | C1-C2-N4-C5 -175°; C2-N4-C5-C6 78°; C8-C10-C11-O12 129°; hydrogen bond N4-H···O12 2.15 Å | 2.05 |
| 3 | C1-C2-N4-C5 174°; C2-N4-C5-C6 155°; C8-C10-C11-O12 125° | 2.32 |
| 4 | C1-C2-N4-C5 -180°; C2-N4-C5-C6 78°; C8-C10-C11-O12 -134° | 3.02 |
| 5 | C1-C2-N4-C5 177°; C2-N4-C5-C6 158°; C8-C10-C11-O12 -126° | 3.09 |

O=C(Cc1ccccc1)[C@]12CCCC[C@H]1CCN2:

| conformer | shape | ΔE (kcal/mol) |
| --- | --- | --- |
| 1 | O1-C2-C3-C4 -81°; C2-C3-C4-C5 -123°; O1-C2-C10-C11 -104°; C2 on C10 equatorial; N18 on C10 axial; C16 on C15 equatorial | 0.00 |
| 2 | O1-C2-C3-C4 110°; C2-C3-C4-C5 -64°; O1-C2-C10-C11 -91°; C2 on C10 equatorial; N18 on C10 axial; C16 on C15 equatorial | 1.42 |
| 3 | O1-C2-C3-C4 37°; C2-C3-C4-C5 -68°; O1-C2-C10-C11 -108°; C2 on C10 equatorial; N18 on C10 axial; C16 on C15 equatorial | 1.47 |
| 4 | O1-C2-C3-C4 -114°; C2-C3-C4-C5 -113°; O1-C2-C10-C11 -133°; C2 on C10 equatorial; N18 on C10 axial; C16 on C15 equatorial | 1.82 |

O=C(Cc1ccccc1)[C@]12CCCC[C@@H]1CCN2:

| conformer | shape | ΔE (kcal/mol) |
| --- | --- | --- |
| 1 | O1-C2-C3-C4 -79°; C2-C3-C4-C5 -122°; O1-C2-C10-C11 124°; C2 on C10 axial; N18 on C10 equatorial; C16 on C15 equatorial | 0.00 |
| 2 | O1-C2-C3-C4 -81°; C2-C3-C4-C5 -122°; O1-C2-C10-C11 132°; C2 on C10 axial; N18 on C10 equatorial; C16 on C15 equatorial | 0.64 |
| 3 | O1-C2-C3-C4 25°; C2-C3-C4-C5 -74°; O1-C2-C10-C11 133°; C2 on C10 axial; N18 on C10 equatorial; C16 on C15 equatorial | 1.84 |
| 4 | O1-C2-C3-C4 -108°; C2-C3-C4-C5 -121°; O1-C2-C10-C11 73°; C2 on C10 axial; N18 on C10 equatorial; C16 on C15 equatorial | 2.55 |